## Calculated acidities (gas phase, 298.15 K, machine-learned potential, ±2 kJ/mol)

### CC(C)(CCN)[N+](=O)[O-]

{"ion_formed": "CC(C)(CC[NH-])[N+](=O)[O-]", "atom": "N", "deprotonation_enthalpy_kj_per_mol": 1605}

### [N-]=[N+]=NC1CCCC(C=O)C1

{"ion_formed": "[N-]=[N+]=NC1CCC[C-](C=O)C1", "atom": "C", "deprotonation_enthalpy_kj_per_mol": 1488}